**Conformers of CCN1CN[C@@H]2C[C@@H](NC(=O)c3cccnc3C(=O)OC)[C@@H]21 (calculated, gas phase, atoms numbered as in the SMILES, hydrogens last, from a machine-learned potential, ±0.4 kJ/mol)**

{"conformer": "1", "shape": "C1-C2-N3-C4 66°; C7-C8-N9-C10 170°; C8-N9-C10-O11 3°; N9-C10-C12-C13 -149°; N16-C17-C18-O19 121°; hydrogen bond N9-H···O19 1.90 Å", "energy_above_the_lowest_kj_per_mol": 0.00}
{"conformer": "2", "shape": "C1-C2-N3-C4 172°; C7-C8-N9-C10 -142°; C8-N9-C10-O11 11°; N9-C10-C12-C13 -142°; N16-C17-C18-O19 118°; hydrogen bond N9-H···O19 1.94 Å", "energy_above_the_lowest_kj_per_mol": 1.53}
{"conformer": "3", "shape": "C1-C2-N3-C4 -61°; C7-C8-N9-C10 54°; C8-N9-C10-O11 2°; N9-C10-C12-C13 -152°; N16-C17-C18-O19 122°; hydrogen bond N9-H···O19 1.89 Å", "energy_above_the_lowest_kj_per_mol": 6.15}
{"conformer": "4", "shape": "C1-C2-N3-C4 -60°; C7-C8-N9-C10 -82°; C8-N9-C10-O11 3°; N9-C10-C12-C13 -152°; N16-C17-C18-O19 119°; hydrogen bond N9-H···O19 1.90 Å", "energy_above_the_lowest_kj_per_mol": 7.76}
{"conformer": "5", "shape": "C1-C2-N3-C4 -66°; C7-C8-N9-C10 54°; C8-N9-C10-O11 2°; N9-C10-C12-C13 -150°; N16-C17-C18-O19 123°; hydrogen bond N9-H···O19 1.88 Å", "energy_above_the_lowest_kj_per_mol": 8.64}